Geometry and vibrations of CN(C)COc1cccs1, C7H11NOS (computed, isolated molecules, Å, at the energy minimum)

Harmonic vibrations (cm^-1): 41, 50, 113, 155, 205, 232, 246, 274, 351, 412, 455, 493, 509, 566, 617, 681, 746, 788, 796, 858, 874, 900, 941, 1057, 1066, 1078, 1101, 1116, 1125, 1190, 1229, 1235, 1272, 1360, 1367, 1394, 1411, 1446, 1472, 1489, 1502, 1511, 1514, 1521, 1531, 1583, 2999, 3001, 3032, 3086, 3087, 3091, 3125, 3127, 3217, 3239, 3260
Zero-point energy: 455 kJ/mol
Entropy at 298.15 K (vibrations below 60 cm^-1 counted as 60): 421.7 J/(mol K)
Rotational constants (GHz): 3.001, 0.564, 0.526

21
CN(C)COc1cccs1 C7H11NOS
N -1.033 -1.112 1.453
H 0.639 -0.610 2.674
C 1.315 1.044 -3.194
H -1.439 0.813 2.271
H -2.406 -0.533 2.905
H 2.545 2.864 -3.188
C -0.555 -0.775 0.171
H 0.068 -1.581 -0.223
H -0.430 -1.885 3.287
C 0.612 0.279 -2.213
O 0.256 0.426 0.223
H 0.050 -0.613 -2.433
C 0.747 0.821 -0.964
H -2.727 0.094 1.286
H 0.663 -2.226 1.942
S 1.720 2.249 -0.973
C -1.943 -0.124 2.008
H 1.338 0.790 -4.242
C 0.021 -1.468 2.389
H -1.392 -0.583 -0.503
C 1.953 2.127 -2.675